## Geometry and vibrations (computed, isolated molecules, Å, at the energy minimum)

### CP(C)/C=C/[C@](C)(c1csc(S(N)(=O)=O)n1)S(N)(=O)=O, C9H16N3O4PS3

Harmonic vibrations (cm^-1): 9, 23, 30, 44, 63, 70, 88, 109, 112, 127, 187, 200, 216, 226, 233, 240, 248, 264, 267, 282, 292, 300, 303, 314, 340, 350, 368, 381, 421, 456, 463, 492, 501, 518, 536, 569, 577, 604, 625, 663, 685, 692, 718, 732, 751, 793, 799, 834, 836, 875, 890, 892, 895, 920, 925, 968, 972, 1000, 1076, 1091, 1099, 1109, 1114, 1192, 1201, 1210, 1218, 1273, 1316, 1331, 1340, 1346, 1404, 1417, 1438, 1449, 1467, 1468, 1478, 1482, 1497, 1506, 1518, 1591, 1595, 1651, 3028, 3031, 3059, 3119, 3122, 3128, 3128, 3137, 3141, 3159, 3171, 3260, 3531, 3541, 3648, 3664
Zero-point energy: 700 kJ/mol
Entropy at 298.15 K (vibrations below 60 cm^-1 counted as 60): 662.2 J/(mol K)
Rotational constants (GHz): 0.341, 0.143, 0.120

36
CP(C)/C=C/[C@](C)(c1csc(S(N)(=O)=O)n1)S(N)(=O)=O
C 0.986 3.882 -0.624
P 0.730 3.619 1.170
C 2.464 3.324 1.703
C 0.140 1.909 1.204
C -0.381 1.231 0.175
C -0.955 -0.164 0.253
C -0.784 -0.838 1.606
C -0.372 -1.018 -0.856
C -0.444 -0.755 -2.201
S 0.357 -1.965 -3.091
C 0.755 -2.734 -1.615
S 1.709 -4.222 -1.580
N 0.825 -5.288 -0.733
O 1.749 -4.673 -2.929
O 2.879 -3.965 -0.820
N 0.318 -2.156 -0.534
S -2.743 -0.023 -0.103
N -3.392 0.880 1.088
O -3.315 -1.324 0.013
O -2.867 0.748 -1.300
H 1.532 4.816 -0.754
H 0.029 3.986 -1.132
H 1.554 3.070 -1.081
H 2.966 2.595 1.067
H 2.470 2.966 2.732
H 3.011 4.266 1.673
H 0.172 1.445 2.186
H -0.424 1.681 -0.810
H 0.275 -0.965 1.817
H -1.227 -0.235 2.397
H -1.251 -1.818 1.597
H -0.958 0.057 -2.687
H -0.045 -5.536 -1.182
H 0.720 -5.023 0.237
H -3.453 0.405 1.976
H -3.027 1.820 1.140

### CP(C)/C=C\[C@](C)(c1csc(S(N)(=O)=O)n1)S(N)(=O)=O, C9H16N3O4PS3

Harmonic vibrations (cm^-1): 14, 28, 41, 55, 72, 79, 84, 108, 136, 147, 165, 199, 204, 209, 219, 228, 247, 258, 276, 280, 285, 290, 304, 317, 337, 348, 371, 425, 430, 443, 464, 466, 502, 507, 546, 557, 583, 611, 615, 678, 683, 700, 725, 729, 745, 754, 771, 832, 836, 877, 893, 896, 904, 916, 934, 971, 981, 1020, 1072, 1102, 1110, 1115, 1135, 1151, 1197, 1204, 1207, 1288, 1316, 1328, 1333, 1384, 1407, 1414, 1426, 1465, 1466, 1469, 1475, 1480, 1501, 1508, 1548, 1584, 1609, 1653, 3023, 3025, 3047, 3085, 3112, 3113, 3127, 3130, 3134, 3139, 3148, 3265, 3470, 3558, 3605, 3682
Zero-point energy: 699 kJ/mol
Entropy at 298.15 K (vibrations below 60 cm^-1 counted as 60): 657.9 J/(mol K)
Rotational constants (GHz): 0.312, 0.220, 0.171

36
CP(C)/C=C\[C@](C)(c1csc(S(N)(=O)=O)n1)S(N)(=O)=O
C 1.466 -1.281 -3.429
P 0.631 -0.370 -2.067
C 1.310 1.305 -2.394
C 1.792 -0.851 -0.739
C 1.564 -1.225 0.526
C 0.259 -1.376 1.269
C -0.025 -2.865 1.496
C -0.911 -0.673 0.646
C -2.045 -1.270 0.165
S -3.092 -0.114 -0.515
C -1.970 1.101 -0.083
S -2.295 2.798 -0.439
N -2.479 3.461 1.031
O -3.555 2.796 -1.106
O -1.117 3.353 -1.011
N -0.889 0.692 0.510
S 0.504 -0.665 2.943
N 1.020 0.868 2.736
O -0.786 -0.616 3.547
O 1.585 -1.378 3.549
H 1.294 -2.351 -3.319
H 1.033 -0.964 -4.377
H 2.541 -1.092 -3.450
H 1.003 1.984 -1.600
H 2.398 1.292 -2.471
H 0.890 1.676 -3.329
H 2.839 -0.853 -1.040
H 2.417 -1.513 1.134
H 0.829 -3.332 1.980
H -0.903 -2.999 2.125
H -0.186 -3.347 0.533
H -2.293 -2.317 0.151
H -1.800 4.179 1.233
H -3.433 3.690 1.261
H 1.987 0.890 2.444
H 0.415 1.367 2.089